Conformers, calculated (isolated molecules, atoms numbered as in the SMILES, hydrogens last, ±0.004 eV)

C[S@](=O)[C@H]1CC[C@H]1[N+](=O)[O-]:

conformer	shape	relative energy (eV)
1	C1-S2-C4-C5 157°; C6-C7-N8-O9 155°	0.000
2	C1-S2-C4-C5 73°; C6-C7-N8-O9 -29°	0.010
3	C1-S2-C4-C5 72°; C6-C7-N8-O9 175°	0.076
4	C1-S2-C4-C5 -16°; C6-C7-N8-O9 -124°	0.201
5	C1-S2-C4-C5 -46°; C6-C7-N8-O9 -161°	0.212

C[S@](=O)[C@@H]1CC[C@@H]1[N+](=O)[O-]:

conformer	shape	relative energy (eV)
1	C1-S2-C4-C5 -173°; C6-C7-N8-O9 20°	0.000
2	C1-S2-C4-C5 57°; C6-C7-N8-O9 -151°	0.036
3	C1-S2-C4-C5 -59°; C6-C7-N8-O9 -32°	0.046
4	C1-S2-C4-C5 0°; C6-C7-N8-O9 -67°	0.090

N#Cc1ccc(/C=C/C=N\C(F)F)cc1:

conformer	shape	relative energy (eV)
1	C5-C6-C7-C8 0°; C7-C8-C9-N10 180°; C9-N10-C11-F12 -60°	0.000
2	C5-C6-C7-C8 -12°; C7-C8-C9-N10 -39°; C9-N10-C11-F12 -152°	0.122
3	C5-C6-C7-C8 -20°; C7-C8-C9-N10 -82°; C9-N10-C11-F12 -174°	0.276